**Computed electron affinities of radicals (gas phase, 298.15 K, ±2 kJ/mol)**

| radical | anion | electron affinity (kJ/mol) |
| --- | --- | --- |
| O=C(O)[CH]N=CCc1ccccc1 | O=C(O)[CH-]N=CCc1ccccc1 | 205 |
| [O]C(=O)CN=CCc1ccccc1 | O=C([O-])CN=CCc1ccccc1 | 363 |